## Calculated bonds broken and formed (gas phase, 298.15 K, bond dissociation enthalpies in kJ/mol, ±2 kJ/mol)

CC(=O)OCOCCO + ClCl → Cl + CC(=O)OC(Cl)OCCO: ΔH -131.5 kJ/mol
  broken: H-C in CC(=O)OCOCCO 414.2, Cl-Cl in ClCl 242.0
  formed: H-Cl in Cl 431.1, C-Cl in CC(=O)OC(Cl)OCCO 356.6